Computed geometry and vibrations (isolated molecules, Å, at the energy minimum)

CP(C)CB[Si](C)(C)C, C6H18BPSi:

27
CP(C)CB[Si](C)(C)C C6H18BPSi
C -2.7335 0.1509 1.1031
P -1.6820 1.0601 -0.0985
C -3.0010 1.7139 -1.1963
C -1.1061 -0.3627 -1.1627
B -0.1421 -1.1760 -0.2546
Si 1.7129 -0.5246 0.2044
C 1.7085 0.0414 1.9961
C 2.9610 -1.9146 0.0147
C 2.2278 0.9115 -0.8851
H -2.1081 -0.3839 1.8175
H -3.3383 0.8681 1.6576
H -3.3926 -0.5631 0.6066
H -3.6972 0.9327 -1.5038
H -3.5480 2.4950 -0.6685
H -2.5470 2.1579 -2.0811
H -1.9792 -0.8978 -1.5413
H -0.5851 0.1386 -1.9836
H -0.5655 -2.1631 0.2787
H 1.4228 -0.7695 2.6674
H 2.7020 0.3856 2.2899
H 1.0103 0.8664 2.1431
H 2.7032 -2.7659 0.6458
H 3.0153 -2.2675 -1.0161
H 3.9579 -1.5740 0.3010
H 2.2625 0.6221 -1.9370
H 3.2180 1.2792 -0.6101
H 1.5234 1.7391 -0.7870

Vibrational wavenumbers, cm⁻¹: 12, 35, 55, 102, 121, 155, 171, 172, 178, 193, 200, 208, 216, 227, 239, 258, 280, 355, 546, 604, 646, 679, 689, 700, 701, 712, 726, 749, 790, 808, 843, 858, 860, 868, 883, 905, 966, 979, 1033, 1108, 1172, 1278, 1281, 1289, 1315, 1330, 1446, 1458, 1462, 1463, 1464, 1467, 1470, 1472, 1476, 1479, 1481, 2562, 3019, 3021, 3022, 3023, 3024, 3026, 3085, 3102, 3104, 3105, 3107, 3111, 3111, 3112, 3115, 3122, 3127
Zero-point energy: 595.4 kJ/mol
Entropy at 298.15 K (vibrations below 60 cm^-1 counted as 60): 516.4 J/(mol K)
Rotational constants (GHz): 1.971, 0.562, 0.538

CP(C)CBc1ccc(N)cc1, C9H15BNP:

27
CP(C)CBc1ccc(N)cc1 C9H15BNP
C -0.2070 -1.0892 -2.3712
P 0.0048 0.6348 -2.9703
C 1.4605 0.3675 -4.0603
C 0.8694 1.3675 -1.5000
B -0.1812 1.6366 -0.3748
C -0.3629 0.7657 0.8763
C -1.3921 1.0547 1.7904
C -1.6029 0.2976 2.9285
C -0.7752 -0.7964 3.2036
N -1.0067 -1.5924 4.3117
C 0.2583 -1.1082 2.3109
C 0.4525 -0.3398 1.1784
H 0.7297 -1.5048 -1.9934
H -0.5627 -1.7115 -3.1921
H -0.9502 -1.1202 -1.5754
H 1.1554 -0.2119 -4.9318
H 2.2623 -0.1623 -3.5429
H 1.8351 1.3291 -4.4085
H 1.7017 0.7166 -1.2197
H 1.2717 2.3164 -1.8660
H -0.9314 2.5589 -0.5167
H -2.0385 1.9001 1.5921
H -2.4063 0.5422 3.6116
H -0.2225 -2.1308 4.6356
H -1.5226 -1.1621 5.0590
H 0.9001 -1.9554 2.5169
H 1.2608 -0.6025 0.5081

Vibrational wavenumbers, cm⁻¹: 28, 35, 56, 107, 157, 192, 208, 218, 238, 261, 291, 312, 343, 371, 407, 423, 488, 504, 545, 641, 649, 696, 720, 724, 733, 800, 825, 833, 834, 850, 856, 900, 911, 965, 973, 989, 999, 1030, 1050, 1091, 1095, 1145, 1156, 1201, 1307, 1313, 1324, 1328, 1331, 1361, 1443, 1460, 1464, 1467, 1475, 1479, 1554, 1611, 1645, 1669, 2579, 3016, 3019, 3021, 3077, 3105, 3109, 3124, 3126, 3166, 3168, 3184, 3186, 3583, 3692
Zero-point energy: 587.6 kJ/mol
Entropy at 298.15 K (vibrations below 60 cm^-1 counted as 60): 482.2 J/(mol K)
Rotational constants (GHz): 2.167, 0.337, 0.316